Computed bonds broken and formed (gas phase, 298.15 K, bond dissociation enthalpies in kcal/mol, ±0.5 kcal/mol)

C=CC(C)(C)CC(=O)O + N (ammonia) → NCC(=O)O (glycine) + C=CC(C)C: ΔH 10.1 kcal/mol
  broken: C-C in C=CC(C)(C)CC(=O)O 68.2, N-H in N (ammonia) 107.2
  formed: C-N in NCC(=O)O (glycine) 82.4, C-H in C=CC(C)C 82.9